Computed deprotonation enthalpies (gas phase, 298.15 K, ±2 kJ/mol)

**CC(=O)c1ccc(-c2ccccc2)cn1**

ion formed	atom	deprotonation enthalpy (kJ/mol)
[CH2-]C(=O)c1ccc(-c2ccccc2)cn1	C	1511.0

**C#CCC(CO)OP(=O)(O)O**

ion formed	atom	deprotonation enthalpy (kJ/mol)
C#CCC(CO)OP(=O)([O-])O	O	1332.5
[C-]#CCC(CO)OP(=O)(O)O	C	1505.9

**CC(C)(C)Nc1ccccc1**

ion formed	atom	deprotonation enthalpy (kJ/mol)
CC(C)(C)[N-]c1ccccc1	N	1528.1

**OCC=Cc1cccc(CO)c1**

ion formed	atom	deprotonation enthalpy (kJ/mol)
[O-]CC=Cc1cccc(CO)c1	O	1517.8
[O-]Cc1cccc(C=CCO)c1	O	1528.9